Reaction enthalpies from bond strengths, calculated (isolated molecules, 298.15 K, bond dissociation enthalpies in kJ/mol, ±2 kJ/mol)

C#CCC1(C)OCCO1 + Br -> C#CBr + CC1(C)OCCO1; broken C-C in C#CCC1(C)OCCO1 531.0, Br-H in Br 364.7; formed C-Br in C#CBr 398.6, C-H in CC1(C)OCCO1 435.4; ΔH 895.7 - 834.0 = 61.7 kJ/mol